Distorted molecules, computed positions (Å) and forces (eV/Å, ±0.009). Atoms in the order of the SMILES, hydrogens last

## CS(=O)(=O)c1cccnc1Br

Energy above the relaxed shape: 8.240 eV

C1: at (-1.447, 1.874, -1.173); force (0.618, 6.688, 5.713)
S2: at (0.203, 1.730, -0.563); force (-2.221, -3.646, 8.824)
O3: at (1.251, 2.007, -1.370); force (3.975, 1.221, -5.456)
O4: at (0.406, 2.219, 0.810); force (-1.813, 1.813, -1.897)
C5: at (0.258, -0.080, 0.088); force (-7.186, 4.023, -32.579)
C6: at (0.549, -0.230, 1.121); force (7.387, -6.116, 34.918)
C7: at (0.621, -1.634, 1.753); force (-1.026, -0.503, -8.232)
C8: at (0.475, -2.707, 0.749); force (1.520, 3.143, 1.111)
N9: at (0.499, -2.565, -0.614); force (-1.672, 5.709, -0.122)
C10: at (0.262, -1.176, -0.957); force (0.702, -4.033, 0.693)
Br11: at (0.060, -1.112, -2.960); force (0.145, 0.700, 2.150)
H12: at (-1.598, 1.260, -1.960); force (-0.924, -1.752, -2.445)
H13: at (-1.363, 3.140, -1.357); force (-0.790, -3.549, -0.180)
H14: at (-2.053, 1.833, -0.099); force (1.166, -0.429, -3.241)
H15: at (0.631, 0.560, 2.150); force (-0.162, -1.771, -3.851)
H16: at (0.701, -2.012, 2.679); force (0.378, -0.123, 3.503)
H17: at (0.605, -3.721, 0.962); force (-0.099, -1.373, 1.089)

## C#CC[C@](N)(F)C#N

Energy above the relaxed shape: 6.544 eV

C1: at (-0.644, -1.380, -2.048); force (1.402, -12.173, -11.999)
C2: at (-0.700, -0.510, -1.357); force (-0.006, 10.345, 8.338)
C3: at (-0.646, 0.583, -0.358); force (-7.065, -10.797, 4.969)
C4: at (0.313, 0.109, 0.821); force (-9.549, 4.321, 0.547)
N5: at (1.428, 0.002, 0.162); force (7.619, -3.785, 4.266)
F6: at (-0.506, -0.904, 1.507); force (2.197, 0.058, -0.792)
C7: at (0.232, 1.241, 1.882); force (1.911, -17.157, -14.550)
N8: at (0.179, 2.040, 2.539); force (-1.104, 15.800, 13.143)
H9: at (-0.470, -2.126, -3.043); force (-0.799, 2.432, 3.800)
H10: at (-0.540, 1.409, -0.734); force (1.834, 8.903, -3.655)
H11: at (-1.965, 0.542, 0.015); force (3.971, 0.465, -0.625)
H12: at (1.505, -0.923, -0.395); force (-0.158, 1.991, 1.280)
H13: at (2.039, -0.080, 1.293); force (-0.254, -0.402, -4.724)

## C=CO[C@H](/C=C/C(C)=O)[S@@](C)=O

Energy above the relaxed shape: 0.324 eV

C1: at (-2.950, 2.291, -0.347); force (1.225, 0.214, -2.914)
C2: at (-2.000, 1.866, -1.242); force (-2.042, 1.689, 0.397)
O3: at (-0.967, 1.033, -1.014); force (0.180, -0.400, -0.154)
C4: at (-0.759, 0.602, 0.303); force (1.447, -0.173, -0.656)
C5: at (0.662, 0.114, 0.452); force (-0.535, 0.246, 0.461)
C6: at (1.587, 0.162, -0.508); force (-0.484, 0.227, -0.432)
C7: at (2.969, -0.351, -0.319); force (-1.008, 0.516, 0.556)
C8: at (3.396, -0.863, 1.033); force (-0.548, -0.374, -0.123)
O9: at (3.701, -0.300, -1.268); force (1.207, -0.202, -0.933)
S10: at (-1.888, -0.735, 0.768); force (-0.932, -0.343, 2.121)
C11: at (-1.418, -1.938, -0.411); force (1.627, -0.821, -0.456)
O12: at (-1.413, -1.181, 2.143); force (-0.290, 0.407, -1.489)
H13: at (-2.970, 1.946, 0.630); force (-0.210, -0.469, 1.588)
H14: at (-3.689, 3.031, -0.679); force (0.438, -0.517, 0.153)
H15: at (-2.007, 2.254, -2.281); force (0.175, -0.494, 0.813)
H16: at (-0.959, 1.402, 1.002); force (-0.130, 0.193, 0.365)
H17: at (0.855, -0.294, 1.445); force (0.061, 0.040, -0.311)
H18: at (1.347, 0.589, -1.504); force (0.316, -0.412, 0.834)
H19: at (2.743, -1.733, 1.277); force (0.512, 0.591, 0.102)
H20: at (3.249, -0.070, 1.790); force (0.223, -0.551, -0.280)
H21: at (4.431, -1.192, 0.936); force (-0.147, 0.140, 0.295)
H22: at (-0.365, -2.246, -0.245); force (-0.529, 0.292, -0.046)
H23: at (-1.512, -1.555, -1.420); force (-0.123, 0.229, -0.108)
H24: at (-2.021, -2.827, -0.307); force (-0.435, -0.029, 0.219)

## C[C@H](OO)c1ccc(C#N)cc1

Energy above the relaxed shape: 0.299 eV

C1: at (-2.291, 1.018, -1.094); force (-1.408, 1.503, 0.201)
C2: at (-0.794, 1.233, -1.094); force (-0.853, -0.414, -1.454)
O3: at (-0.415, 0.884, -2.436); force (-0.274, 0.064, -0.026)
O4: at (0.966, 1.229, -2.594); force (0.369, 0.198, -0.036)
C5: at (-0.145, 0.330, -0.152); force (2.056, -0.890, 1.899)
C6: at (0.521, 0.871, 0.971); force (-0.359, 0.468, 0.135)
C7: at (1.157, 0.101, 1.929); force (-0.726, -1.958, -1.296)
C8: at (1.178, -1.307, 1.757); force (-0.491, 1.029, -1.470)
C9: at (1.818, -2.148, 2.678); force (-0.507, 0.782, -0.501)
N10: at (2.320, -2.805, 3.463); force (1.019, -1.346, 1.478)
C11: at (0.619, -1.874, 0.598); force (-0.648, 1.424, -0.110)
C12: at (-0.043, -1.066, -0.342); force (-0.085, 0.570, 0.285)
H13: at (-2.767, 1.717, -1.839); force (0.436, -0.763, 0.719)
H14: at (-2.708, 1.279, -0.084); force (0.416, -0.254, -0.890)
H15: at (-2.600, 0.000, -1.324); force (0.296, -0.007, -0.026)
H16: at (-0.546, 2.278, -0.934); force (0.083, 0.041, 0.196)
H17: at (1.410, 0.377, -2.498); force (-0.127, -0.038, 0.041)
H18: at (0.517, 1.946, 1.157); force (-0.112, -0.220, -0.338)
H19: at (1.608, 0.498, 2.782); force (0.578, 0.744, 1.033)
H20: at (0.617, -2.921, 0.444); force (0.214, -0.839, -0.005)
H21: at (-0.501, -1.496, -1.227); force (0.121, -0.093, 0.164)

## CN(CC(F)F)N=O

Energy above the relaxed shape: 0.245 eV

C1: at (-1.394, 1.037, 0.593); force (-0.238, 1.198, -1.714)
N2: at (-0.065, 0.514, 0.599); force (0.609, -0.918, 0.040)
C3: at (0.217, -0.860, 0.152); force (2.139, 2.031, 1.512)
C4: at (0.774, -0.842, -1.219); force (-0.693, -0.591, -0.761)
F5: at (-0.148, -0.343, -2.110); force (0.280, -0.167, 0.385)
F6: at (1.022, -2.125, -1.572); force (0.069, -0.173, -0.256)
N7: at (0.912, 1.278, 1.104); force (-2.785, 1.549, 0.184)
O8: at (2.007, 0.833, 1.070); force (2.466, -1.368, -0.160)
H9: at (-1.761, 1.065, -0.463); force (0.240, 0.030, 0.760)
H10: at (-2.080, 0.431, 1.136); force (-0.391, -0.416, 0.716)
H11: at (-1.368, 2.076, 0.955); force (0.009, -0.551, 0.057)
H12: at (-0.661, -1.397, 0.193); force (-1.814, -1.268, 0.061)
H13: at (0.992, -1.253, 0.858); force (-0.649, 0.094, -0.698)
H14: at (1.668, -0.279, -1.316); force (0.756, 0.550, -0.124)

## O=C1NC(=O)[C@@H](CO)[C@H]1O

Energy above the relaxed shape: 8.093 eV

O1: at (-0.703, 2.027, 1.633); force (2.382, -4.488, -0.713)
C2: at (-0.077, 0.953, 1.289); force (-2.760, 6.242, -1.803)
N3: at (0.066, -0.238, 1.924); force (-2.218, 6.624, 2.082)
C4: at (0.525, -1.066, 1.159); force (6.506, -13.206, -6.953)
O5: at (0.895, -2.353, 1.382); force (-2.176, 6.425, -0.501)
C6: at (0.772, -0.535, -0.362); force (-1.059, -1.047, -1.025)
C7: at (-0.407, -1.082, -1.310); force (3.099, -1.919, -2.161)
O8: at (-1.704, -0.826, -0.973); force (-0.958, 5.454, 1.694)
C9: at (0.518, 0.905, -0.380); force (16.140, -9.838, 20.184)
O10: at (-0.054, 1.639, -0.944); force (-14.811, 14.424, -16.267)
H11: at (-0.212, -0.305, 2.825); force (-0.831, -0.902, 3.385)
H12: at (1.851, -0.763, -0.693); force (-2.039, -0.257, 0.368)
H13: at (-0.318, -0.671, -2.409); force (0.845, -0.946, 1.943)
H14: at (-0.173, -2.181, -1.242); force (-0.950, 0.812, -0.654)
H15: at (-1.719, 0.316, -0.944); force (-0.450, -4.943, -0.202)
H16: at (1.604, 1.581, -0.032); force (-0.985, -2.289, -0.241)
H17: at (-0.509, 2.416, -0.602); force (0.264, -0.144, 0.867)